**Computed heats of reaction (gas phase, 298.15 K, machine-learned potential, ±3 kJ/mol)**

reaction: type | reaction enthalpy (kJ/mol) | Gibbs energy of reaction (kJ/mol)
CC(=O)Nc1cnc(N)nc1 + ClCl → CC(=O)Nc1cnc(N)nc1Cl + Cl: chlorination of the aromatic ring | -136.6 | -133.7
CC(=O)Nc1cnc(N)nc1 + O[N+](=O)[O-] → CC(=O)Nc1cnc(N)nc1[N+](=O)[O-] + O: nitration of the aromatic ring with nitric acid | -120.6 | -113.8
CC(=O)Nc1cnc(N)nc1 + C → CC + Nc1ncc(NC=O)cn1: exchange of groups with methane | 39.7 | 36.7
CC(=O)Nc1cnc(N)nc1 + ClCl → Nc1ncc(NC(=O)CCl)cn1 + Cl: chlorination of a saturated carbon | -112.9 | -108.0
CC(=O)Nc1cnc(N)nc1 + O → CC(=O)O + Nc1cnc(N)nc1: hydrolysis of the C(=O)-N bond | 8.5 | 2.5
CC(=O)Nc1cnc(S)nc1 + O[N+](=O)[O-] → CC(=O)Nc1cnc(S)nc1[N+](=O)[O-] + O: nitration of the aromatic ring with nitric acid | -114.5 | -107.1
CC(=O)Nc1cnc(S)nc1 + O → CC(=O)O + Nc1cnc(S)nc1: hydrolysis of the C(=O)-N bond | 4.7 | -1.0
CC(=O)Nc1cnc(S)nc1 + ClCl → CC(=O)Nc1cnc(S)nc1Cl + Cl: chlorination of the aromatic ring | -134.3 | -131.2
CC(=O)Nc1cnc(S)nc1 + ClCl → O=C(CCl)Nc1cnc(S)nc1 + Cl: chlorination of a saturated carbon | -111.3 | -106.1
CC(=O)Nc1cnc(S)nc1 + C → CC + O=CNc1cnc(S)nc1: exchange of groups with methane | 37.7 | 37.4
CC(=O)Nc1ncc(C(C)=O)cn1 + O[N+](=O)[O-] → CC(=O)Nc1ncc(C(C)=O)c([N+](=O)[O-])n1 + O: nitration of the aromatic ring with nitric acid | -93.5 | -86.6
CC(=O)Nc1ncc(C(C)=O)cn1 + C#N → CC(=O)Nc1ncc(C(C)(O)C#N)cn1: addition of hydrogen cyanide to the carbonyl group | -24.2 | 23.9
CC(=O)Nc1ncc(C(C)=O)cn1 + O → CC(=O)Nc1ncc(C(C)(O)O)cn1: hydration of the carbonyl group | -13.9 | 35.8
CC(=O)Nc1ncc(C(C)=O)cn1 + C → CC + CC(=O)Nc1ncc(C=O)cn1: exchange of groups with methane | 40.0 | 36.8
CC(=O)Nc1ncc(C(C)=O)cn1 + ClCl → CC(=O)Nc1ncc(C(C)=O)c(Cl)n1 + Cl: chlorination of the aromatic ring | -114.5 | -110.4
CC(=O)Nc1ncc(C(C)=O)cn1 + NO → CC(=O)Nc1ncc(C(C)=NO)cn1 + O: oxime formation | -43.3 | -36.6
CC(=O)Nc1ncc(C(C)=O)cn1 + ClCl → CC(=O)c1cnc(NC(=O)CCl)nc1 + Cl: chlorination of a saturated carbon | -98.2 | -94.1
CC(=O)Nc1ncc(C(C)=O)cn1 + ClCl → CC(=O)Nc1ncc(C(=O)CCl)cn1 + Cl: chlorination of a saturated carbon | -99.7 | -96.3
CC(=O)Nc1ncc(C(C)C)cn1 + ClCl → CC(C)c1cnc(NC(=O)CCl)nc1 + Cl: chlorination of a saturated carbon | -99.9 | -95.5
CC(=O)Nc1ncc(C(C)C)cn1 + ClCl → CC(=O)Nc1ncc(C(C)C)c(Cl)n1 + Cl: chlorination of the aromatic ring | -129.9 | -125.8
CC(=O)Nc1ncc(C(C)C)cn1 + O → CC(=O)O + CC(C)c1cnc(N)nc1: hydrolysis of the C(=O)-N bond | -9.6 | -17.7
CC(=O)Nc1ncc(C(C)C)cn1 + ClCl → CC(=O)Nc1ncc(C(C)CCl)cn1 + Cl: chlorination of a saturated carbon | -117.0 | -113.3
CC(=O)Nc1ncc(C(C)C)cn1 + C → CC + CCc1cnc(NC(C)=O)nc1: exchange of groups with methane | 16.1 | 10.8
CC(=O)Nc1ncc(C(C)C)cn1 + O[N+](=O)[O-] → CC(=O)Nc1ncc(C(C)C)c([N+](=O)[O-])n1 + O: nitration of the aromatic ring with nitric acid | -108.4 | -102.1